Computed reaction enthalpies from bond strengths (gas phase, 298.15 K, bond dissociation enthalpies in kcal/mol, from a machine-learned potential, ±0.6 kcal/mol)

O=C(O)CC(O)=CC(=O)CC(F)(F)F + C -> COC(=O)CC(O)=CC(=O)CC(F)(F)F + [H][H]: ΔH 22.4 kcal/mol
  broken: O-H in O=C(O)CC(O)=CC(=O)CC(F)(F)F 110.4, C-H in C 104.7
  formed: O-C in COC(=O)CC(O)=CC(=O)CC(F)(F)F 88.6, H-H in [H][H] 104.1